**Computed bond strengths (isolated molecules, 298.15 K, some bonds left out, machine-learned potential, ±0.03 eV)**

C=Cc1nc(C(NC(=O)OC)C(C(=O)c2nnns2)C(C)C)ns1:

bond: radicals formed, bond dissociation enthalpy (eV)
- C-C: C=Cc1nc([CH]NC(=O)OC)ns1 + CC(C)[CH]C(=O)c1nnns1, 2.690
- C-C: C=Cc1nc(C([CH]C(=O)c2nnns2)NC(=O)OC)ns1 + C[CH]C (isopropyl radical), 3.559
- C-H: C=Cc1nc([C](NC(=O)OC)C(C(=O)c2nnns2)C(C)C)ns1 + [H] (hydrogen atom), 3.576
- C-C: C=Cc1nc(C(NC(=O)OC)C([CH]C)C(=O)c2nnns2)ns1 + [CH3] (methyl radical), 3.745
- C-N: C=Cc1nc([CH]C(C(=O)c2nnns2)C(C)C)ns1 + COC([NH])=O, 3.778
- C-O: C=Cc1nc(C(NC([O])=O)C(C(=O)c2nnns2)C(C)C)ns1 + [CH3] (methyl radical), 3.878
- C-C: C=Cc1nc(C([CH]C(C)C)NC(=O)OC)ns1 + O=[C]c1nnns1, 3.926
- C-H: C=Cc1nc(C(NC(=O)OC)[C](C(=O)c2nnns2)C(C)C)ns1 + [H] (hydrogen atom), 4.005
- C-H: C=Cc1nc(C(NC(=O)OC)C([C](C)C)C(=O)c2nnns2)ns1 + [H] (hydrogen atom), 4.131
- C-C: C=Cc1n[c]ns1 + COC(=O)N[CH]C(C(=O)c1nnns1)C(C)C, 4.289
- C-H: [CH2]OC(=O)NC(c1nsc(C=C)n1)C(C(=O)c1nnns1)C(C)C + [H] (hydrogen atom), 4.316
- C-H: [CH2]C(C)C(C(=O)c1nnns1)C(NC(=O)OC)c1nsc(C=C)n1 + [H] (hydrogen atom), 4.367
- C-O: C=Cc1nc(C(N[C]=O)C(C(=O)c2nnns2)C(C)C)ns1 + C[O] (methoxy radical), 4.391
- C-C: C=Cc1nc(C(NC(=O)OC)C([C]=O)C(C)C)ns1 + [c]1nnns1, 4.393
- C-N: C=Cc1nc(C([NH])C(C(=O)c2nnns2)C(C)C)ns1 + CO[C]=O, 4.505
- C-H: C=[C]c1nc(C(NC(=O)OC)C(C(=O)c2nnns2)C(C)C)ns1 + [H] (hydrogen atom), 4.547
- N-H: C=Cc1nc(C([N]C(=O)OC)C(C(=O)c2nnns2)C(C)C)ns1 + [H] (hydrogen atom), 4.763
- C-H: [CH]=Cc1nc(C(NC(=O)OC)C(C(=O)c2nnns2)C(C)C)ns1 + [H] (hydrogen atom), 4.876
- C-C: [CH]=C (vinyl radical) + COC(=O)NC(c1n[c]sn1)C(C(=O)c1nnns1)C(C)C, 5.165

C=Cc1nc(C=C)c2nnn(CB(O)O)c2c1OC(F)(F)F:

- C-O: C=Cc1nc(C=C)c2nnn(CB(O)O)c2c1[O] + F[C](F)F, 2.935
- C-N: C=Cc1nc(C=C)c(OC(F)(F)F)c2c1N=N[N]2 + [CH2]B(O)O, 3.677
- C-H: C=Cc1nc(C=C)c2nnn([CH]B(O)O)c2c1OC(F)(F)F + [H] (hydrogen atom), 4.032
- C-B: [CH2]n1nnc2c(C=C)nc(C=C)c(OC(F)(F)F)c21 + O[B]O, 4.283
- C-H: C=[C]c1nc(C=C)c2nnn(CB(O)O)c2c1OC(F)(F)F + [H] (hydrogen atom), 4.593
- C-O: C=Cc1[c]c2c(nnn2CB(O)O)c(C=C)n1 + [O]C(F)(F)F, 4.701
- C-H: C=[C]c1nc(C=C)c(OC(F)(F)F)c2c1nnn2CB(O)O + [H] (hydrogen atom), 4.829
- C-H: [CH]=Cc1nc(C=C)c(OC(F)(F)F)c2c1nnn2CB(O)O + [H] (hydrogen atom), 4.847
- C-H: [CH]=Cc1nc(C=C)c2nnn(CB(O)O)c2c1OC(F)(F)F + [H] (hydrogen atom), 4.885
- C-C: [CH]=C (vinyl radical) + C=Cc1n[c]c(OC(F)(F)F)c2c1nnn2CB(O)O, 4.929
- C-C: C=Cc1n[c]c2nnn(CB(O)O)c2c1OC(F)(F)F + [CH]=C (vinyl radical), 4.954
- O-H: C=Cc1nc(C=C)c2nnn(CB([O])O)c2c1OC(F)(F)F + [H] (hydrogen atom), 5.050
- C-F: C=Cc1nc(C=C)c2nnn(CB(O)O)c2c1O[C](F)F + [F] (fluorine atom), 5.523
- B-O: C=Cc1nc(C=C)c2nnn(C[B]O)c2c1OC(F)(F)F + [OH] (hydroxyl radical), 6.504

C=Cc1nc(CC(=O)C2CCCC2)nc2cnncc12:

- C-C: [CH2]c1nc(C=C)c2cnncc2n1 + O=[C]C1CCCC1, 3.205
- C-C: C=Cc1nc(C[C]=O)nc2cnncc12 + [CH]1CCCC1, 3.548
- C-H: C=Cc1nc(CC(=O)[C]2CCCC2)nc2cnncc12 + [H] (hydrogen atom), 3.758
- C-H: C=Cc1nc([CH]C(=O)C2CCCC2)nc2cnncc12 + [H] (hydrogen atom), 3.885
- C-C: C=Cc1n[c]nc2cnncc12 + [CH2]C(=O)C1CCCC1, 4.205
- C-H: C=Cc1nc(CC(=O)C2[CH]CCC2)nc2cnncc12 + [H] (hydrogen atom), 4.215
- C-H: C=Cc1nc(CC(=O)C2C[CH]CC2)nc2cnncc12 + [H] (hydrogen atom), 4.223
- C-H: C=[C]c1nc(CC(=O)C2CCCC2)nc2cnncc12 + [H] (hydrogen atom), 4.512
- C-H: C=Cc1nc(CC(=O)C2CCCC2)nc2cnn[c]c12 + [H] (hydrogen atom), 4.584
- C-H: C=Cc1nc(CC(=O)C2CCCC2)nc2[c]nncc12 + [H] (hydrogen atom), 4.720
- C-C: [CH]=C (vinyl radical) + O=C(Cc1n[c]c2cnncc2n1)C1CCCC1, 4.825
- C-H: [CH]=Cc1nc(CC(=O)C2CCCC2)nc2cnncc12 + [H] (hydrogen atom), 4.892

C=Cc1nc(CNC(OCC)c2cnnc(NN)n2)nnc1C=O:

- N-N: C=Cc1nc(CNC(OCC)c2cnnc([NH])n2)nnc1C=O + [NH2] (amino radical), 2.882
- C-N: C=Cc1nc(C[NH])nnc1C=O + CCO[CH]c1cnnc(NN)n1, 3.113
- C-N: [CH2]c1nnc(C=O)c(C=C)n1 + CCOC([NH])c1cnnc(NN)n1, 3.273
- C-H: C=Cc1nc([CH]NC(OCC)c2cnnc(NN)n2)nnc1C=O + [H] (hydrogen atom), 3.297
- C-H: C=Cc1nc(CN[C](OCC)c2cnnc(NN)n2)nnc1C=O + [H] (hydrogen atom), 3.331
- N-H: C=Cc1nc(CNC(OCC)c2cnnc(N[NH])n2)nnc1C=O + [H] (hydrogen atom), 3.401
- N-H: C=Cc1nc(CNC(OCC)c2cnnc([N]N)n2)nnc1C=O + [H] (hydrogen atom), 3.453
- C-O: C=Cc1nc(CNC([O])c2cnnc(NN)n2)nnc1C=O + [CH2]C (ethyl radical), 3.792
- C-C: [CH2]OC(NCc1nnc(C=O)c(C=C)n1)c1cnnc(NN)n1 + [CH3] (methyl radical), 3.839
- C-C: C=Cc1[c]nnc(CNC(OCC)c2cnnc(NN)n2)n1 + [CH]=O (formyl radical), 4.023
- C-C: C=Cc1nc(CN[CH]OCC)nnc1C=O + NNc1n[c]cnn1, 4.035
- C-H: C=Cc1nc(CNC(OCC)c2cnnc(NN)n2)nnc1[C]=O + [H] (hydrogen atom), 4.036
- C-N: C=Cc1nc(CNC(OCC)c2cnn[c]n2)nnc1C=O + [NH]N, 4.070
- C-H: C=Cc1nc(CNC(O[CH]C)c2cnnc(NN)n2)nnc1C=O + [H] (hydrogen atom), 4.175
- C-C: C=Cc1n[c]nnc1C=O + [CH2]NC(OCC)c1cnnc(NN)n1, 4.206
- N-H: C=Cc1nc(C[N]C(OCC)c2cnnc(NN)n2)nnc1C=O + [H] (hydrogen atom), 4.243
- C-H: [CH2]COC(NCc1nnc(C=O)c(C=C)n1)c1cnnc(NN)n1 + [H] (hydrogen atom), 4.304
- C-H: C=[C]c1nc(CNC(OCC)c2cnnc(NN)n2)nnc1C=O + [H] (hydrogen atom), 4.456
- C-H: C=Cc1nc(CNC(OCC)c2[c]nnc(NN)n2)nnc1C=O + [H] (hydrogen atom), 4.851
- C-H: [CH]=Cc1nc(CNC(OCC)c2cnnc(NN)n2)nnc1C=O + [H] (hydrogen atom), 4.903
- C-C: [CH]=C (vinyl radical) + CCOC(NCc1n[c]c(C=O)nn1)c1cnnc(NN)n1, 4.938